Isomers, computed (isolated molecules, 298.15 K)

C9H10 (±0.8 kJ/mol):

isomer: ΔH relative to the lowest isomer listed (kJ/mol)
C#C/C=C(\C=C)C1CC1: 0
C#C/C=C(/C=C)C1CC1: 4

C7H8F2 (±0.8 kJ/mol):

FC[C@@H]1C=C[C@@H](F)C=C1: 0
FC[C@@H]1C=C[C@H](F)C=C1: 0

C17H16N2O2 (±4 kJ/mol):

C=CNC(=O)c1ccccc1[C@H](C(N)=O)c1ccccc1: 0
NC(=O)[C@H](N)c1cocc1Cc1ccc2ccccc2c1: 27
c1cnc2c(c1)CCC[C@H]2OCc1cccc2ncoc12: 95
C=C(OC(=O)c1cnccn1)c1cccc2c1[C@H](CC)C2: 222